**Bonds broken and formed (calculated, gas phase, 298.15 K, bond dissociation enthalpies in kcal/mol, from a machine-learned potential, ±0.6 kcal/mol)**

CC(=O)Oc1ccc2cc(C#N)oc2c1 + hydrogen fluoride, F -> CC(=O)F + N#Cc1cc2ccc(O)cc2o1
Broken: C-O in CC(=O)Oc1ccc2cc(C#N)oc2c1 74.0, F-H in hydrogen fluoride, F 136.3
Formed: C-F in CC(=O)F 121.7, O-H in N#Cc1cc2ccc(O)cc2o1 85.9
ΔH = 210.3 - 207.6 = 2.7 kcal/mol